Reaction energies (calculated, isolated molecules, 298.15 K, ±3 kJ/mol)

reaction	ΔH (kJ/mol)	ΔG (kJ/mol)
C=CCC(C=C)NC=CCO + chlorine, ClCl -> C=CCC(C=C)NC=CC(O)Cl + hydrogen chloride, Cl	-139.7	-141.2
C=CCC(C=C)NC=CCO -> C=CCC(C=C)NC=CC=O + hydrogen, [H][H]	39.3	-0.7
C=CCC(C=C)NC=CCO + hydrogen, [H][H] -> C=CCC(C=C)NCCCO	-98.2	-63.7
C=CCC(C=C)NC=CCO + hydrogen chloride, Cl -> C=CC(CCCCl)NC=CCO	-54.8	-12.9
O=C(O)c1ccnc(C(F)(F)F)c1 + methane, C -> Cc1ccnc(C(F)(F)F)c1 + formic acid, O=CO	23.6	12.2
O=C(O)c1ccnc(C(F)(F)F)c1 + methylamine, CN -> CNC(=O)c1ccnc(C(F)(F)F)c1 + water, O	-32.4	-29.8
O=C(O)c1ccnc(C(F)(F)F)c1 + chlorine, ClCl -> O=C(O)c1cc(Cl)nc(C(F)(F)F)c1 + hydrogen chloride, Cl	-125.1	-122.6